# Calculated geometry (gas phase, Å, at the energy minimum)

7
C2H3NS
S -1.2387 0.0448 -1.1108
C 1.4397 -1.5792 0.8524
H -0.8583 0.5180 1.1594
H -0.2540 0.0823 -2.0145
N 0.6989 -0.7014 0.6240
H 0.3967 1.2698 0.1692
C -0.1843 0.3657 0.3204
SMILES: [C-]#[N+]CS